Proton affinities, computed (isolated molecules, 298.15 K, from a machine-learned potential, ±0.02 eV)

CCc1nc2ccc(C3CC3)cc2[nH]1:

ion formed,atom,proton affinity (eV)
CCc1[nH]c2cc(C3CC3)ccc2[nH+]1,N,10.246

CCc1nc2ccc(CN)cc2[nH]1:

ion formed,atom,proton affinity (eV)
CCc1[nH]c2cc(CN)ccc2[nH+]1,N,10.266
CCc1nc2ccc(C[NH3+])cc2[nH]1,N,9.726

CCc1nc2ccc(CO)cc2[nH]1:

ion formed,atom,proton affinity (eV)
CCc1[nH]c2cc(CO)ccc2[nH+]1,N,10.222

CCc1nc2ccc(F)cc2[nH]1:

ion formed,atom,proton affinity (eV)
CCc1[nH]c2cc(F)ccc2[nH+]1,N,9.961

CCc1nc2ccc(NC(C)=O)cc2[nH]1:

ion formed,atom,proton affinity (eV)
CCc1[nH]c2cc(NC(C)=O)ccc2[nH+]1,N,10.235
CCc1nc2ccc(NC(C)=[OH+])cc2[nH]1,O,9.506

CCc1nc2ccc(O)cc2[nH]1:

ion formed,atom,proton affinity (eV)
CCc1[nH]c2cc(O)ccc2[nH+]1,N,10.146
CCc1nc2ccc([OH2+])cc2[nH]1,O,7.982